# Reaction enthalpies from bond strengths, calculated (isolated molecules, 298.15 K, bond dissociation enthalpies in kJ/mol, from a machine-learned potential, ±2 kJ/mol)

O=C(C[N+](=O)[O-])NCO + CCl → COCNC(=O)C[N+](=O)[O-] + Cl: ΔH 15.0 kJ/mol
  broken: O-H in O=C(C[N+](=O)[O-])NCO 451.3, C-Cl in CCl 349.7
  formed: O-C in COCNC(=O)C[N+](=O)[O-] 354.9, H-Cl in Cl 431.1